## Acidities, computed (gas phase, 298.15 K, machine-learned potential, ±0.5 kcal/mol)

### NC(=O)N1CCN(Cl)CC1

ion formed: atom; deprotonation enthalpy (kcal/mol)
[NH-]C(=O)N1CCN(Cl)CC1: N; 352.8

### O=S(=O)(O)OC1CCCC1Br

O=S(=O)([O-])OC1CCCC1Br: O; 306.9

### C#CCC1CCC(c2ccco2)C1=O

C#CCC1CC[C-](c2ccco2)C1=O: C; 343.0
C#CC[C-]1CCC(c2ccco2)C1=O: C; 354.4
[C-]#CCC1CCC(c2ccco2)C1=O: C; 370.9

### CC(=O)NCC=CC(=O)CC1CC1

CC(=O)NCC=CC(=O)[CH-]C1CC1: C; 344.0
CC(=O)[N-]CC=CC(=O)CC1CC1: N; 349.2
[CH2-]C(=O)NCC=CC(=O)CC1CC1: C; 366.7

### ON=Cc1ccsc1O

[O-]c1sccc1C=NO: O; 331.6

### O=C(O)c1cccc(C=CCCl)c1

O=C([O-])c1cccc(C=CCCl)c1: O; 336.1